Deprotonation enthalpies (computed, gas phase, 298.15 K, machine-learned potential, ±0.5 kcal/mol)

CN(C)CC=CN[N+](=O)[O-]:

ion formed                 atom  deprotonation enthalpy (kcal/mol)
CN(C)CC=C[N-][N+](=O)[O-]  N     335.6

CN(C)CC=CS(C)(=O)=O:

ion formed                atom  deprotonation enthalpy (kcal/mol)
[CH2-]S(=O)(=O)C=CCN(C)C  C     364.9